# Geometry, computed (isolated molecules, Å, at the energy minimum)

## CNc1nc2c(n1B(O)O)SC[C@@H]2S(=O)(=O)N[C@]1(OC)CC[C@@H]1Cl, C11H18BClN4O5S2

Rotational constants (GHz): 0.273, 0.181, 0.161

42
CNc1nc2c(n1B(O)O)SC[C@@H]2S(=O)(=O)N[C@]1(OC)CC[C@@H]1Cl
C 0.74 -3.25 -2.77
N -0.33 -3.21 -1.80
C -0.08 -2.56 -0.63
N 1.11 -2.22 -0.20
C 0.87 -1.69 1.06
C -0.45 -1.70 1.35
N -1.12 -2.26 0.27
B -2.54 -2.50 0.17
O -3.38 -2.35 1.22
O -3.03 -2.89 -1.04
S -0.96 -0.71 2.69
C 0.81 -0.56 3.18
C 1.69 -0.83 1.94
S 2.18 0.70 1.07
O 3.41 0.39 0.42
O 2.08 1.81 1.97
N 0.97 0.85 -0.03
C 0.47 2.15 -0.40
O 1.53 2.89 -0.92
C 1.36 4.29 -0.99
C -0.49 2.71 0.68
C -1.65 1.98 -0.02
C -0.79 1.95 -1.28
Cl -0.87 0.56 -2.37
H 1.61 -3.73 -2.33
H 0.41 -3.84 -3.62
H 1.04 -2.26 -3.11
H -1.27 -3.12 -2.14
H -2.96 -2.15 2.07
H -3.98 -3.05 -1.00
H 0.97 0.43 3.59
H 1.01 -1.32 3.92
H 2.65 -1.24 2.24
H 1.14 0.24 -0.83
H 1.36 4.74 0.00
H 2.20 4.67 -1.55
H 0.44 4.57 -1.51
H -0.59 3.79 0.59
H -0.26 2.44 1.71
H -2.61 2.48 -0.09
H -1.77 0.98 0.39
H -0.94 2.84 -1.89

## CNc1nc2c(n1B(O)O)SC[C@@H]2S(=O)(=O)N[C@]1(OC)CC[C@H]1Cl, C11H18BClN4O5S2

Rotational constants (GHz): 0.471, 0.096, 0.089

42
CNc1nc2c(n1B(O)O)SC[C@@H]2S(=O)(=O)N[C@]1(OC)CC[C@H]1Cl
C 0.57 4.14 -3.53
N -0.03 4.36 -2.23
C -0.32 3.27 -1.47
N 0.11 2.06 -1.71
C -0.38 1.32 -0.65
C -1.09 2.08 0.20
N -1.10 3.38 -0.30
B -1.94 4.47 0.16
O -2.85 4.33 1.15
O -1.79 5.67 -0.46
S -1.76 1.30 1.61
C -1.37 -0.31 0.81
C -0.27 -0.11 -0.25
S 1.39 -0.46 0.40
O 1.41 -0.03 1.76
O 2.35 0.02 -0.55
N 1.59 -2.10 0.37
C 0.74 -3.08 1.00
O -0.50 -3.24 0.38
C -0.43 -3.67 -0.97
C 0.64 -2.90 2.52
C 1.90 -3.78 2.66
C 1.64 -4.33 1.25
Cl 0.72 -5.85 1.30
H 0.79 5.11 -3.96
H -0.09 3.58 -4.20
H 1.49 3.58 -3.41
H -0.60 5.17 -2.08
H -2.99 3.43 1.46
H -2.41 6.32 -0.11
H -2.27 -0.67 0.32
H -1.10 -1.01 1.60
H -0.40 -0.80 -1.08
H 2.00 -2.37 -0.51
H 0.01 -2.91 -1.62
H 0.14 -4.60 -1.06
H -1.45 -3.86 -1.29
H -0.25 -3.42 2.87
H 0.69 -1.89 2.91
H 2.81 -3.19 2.68
H 1.91 -4.52 3.46
H 2.48 -4.48 0.58

## NNc1ncn[nH]1, C2H5N5

Rotational constants (GHz): 7.906, 2.145, 1.719

12
NNc1ncn[nH]1
N -0.32 -1.56 1.32
N -1.01 -0.46 0.75
C -0.24 0.27 -0.13
N -0.47 1.52 -0.49
C 0.51 1.73 -1.42
N 1.31 0.71 -1.64
N 0.81 -0.23 -0.79
H 0.08 -1.31 2.22
H -0.98 -2.31 1.45
H -1.52 0.13 1.39
H 0.63 2.66 -1.94
H 1.22 -1.14 -0.69

## OC[C@@H](c1nsc(Cl)n1)c1nnco1, C6H5ClN4O2S

Rotational constants (GHz): 0.887, 0.340, 0.297

19
OC[C@@H](c1nsc(Cl)n1)c1nnco1
O -0.23 2.70 -1.14
C -0.75 1.40 -1.13
C -0.51 0.69 0.21
C -1.18 -0.65 0.23
N -2.28 -0.84 0.92
S -2.78 -2.39 0.65
C -1.45 -2.70 -0.39
Cl -1.21 -4.19 -1.15
N -0.67 -1.67 -0.53
C 0.95 0.55 0.46
N 1.92 1.09 -0.21
N 3.10 0.68 0.42
C 2.73 -0.07 1.39
O 1.39 -0.20 1.49
H 0.73 2.62 -1.12
H -1.83 1.48 -1.27
H -0.34 0.78 -1.93
H -0.94 1.29 1.01
H 3.35 -0.58 2.10

## CN(CF)C(=O)CCO, C5H10FNO2

Rotational constants (GHz): 2.857, 0.966, 0.783

19
CN(CF)C(=O)CCO
C -0.77 -2.33 0.24
N -0.48 -0.94 0.57
C -0.34 -0.59 1.93
F 0.92 -0.94 2.43
C -0.02 -0.14 -0.44
O 0.01 -0.56 -1.59
C 0.41 1.27 -0.10
C 0.92 1.99 -1.34
O -0.08 2.15 -2.32
H 0.14 -2.91 0.11
H -1.34 -2.37 -0.68
H -1.35 -2.76 1.06
H -0.44 0.48 2.07
H -1.07 -1.13 2.53
H 1.18 1.25 0.66
H -0.44 1.82 0.30
H 1.25 2.99 -1.07
H 1.78 1.45 -1.75
H -0.29 1.25 -2.61

## 1-cyanonaphthalene (N#Cc1cccc2ccccc12), C11H7N

Rotational constants (GHz): 1.488, 0.963, 0.584

19
N#Cc1cccc2ccccc12
N 0.03 1.28 -3.73
C -0.15 0.64 -2.79
C -0.37 -0.15 -1.61
C -1.05 -1.35 -1.70
C -1.27 -2.13 -0.55
C -0.81 -1.70 0.67
C -0.12 -0.47 0.80
C 0.36 -0.02 2.05
C 1.04 1.17 2.15
C 1.26 1.96 1.01
C 0.81 1.55 -0.22
C 0.11 0.32 -0.35
H -1.41 -1.68 -2.67
H -1.80 -3.06 -0.64
H -0.98 -2.29 1.55
H 0.18 -0.63 2.93
H 1.40 1.51 3.11
H 1.79 2.89 1.10
H 0.98 2.15 -1.10